Distorted molecules: calculated positions (Å) and forces (eV/Å, ±0.009); atoms in the order of the SMILES, hydrogens last

NC[C@@H]1O[C@@H]1c1ccc(F)cc1:

Energy above the relaxed shape: 5.80 eV

atom  x (Å)  y (Å)  z (Å)  Fx (eV/Å)  Fy (eV/Å)  Fz (eV/Å)
N1    2.14   0.99   -1.33  9.65       8.42       3.49
C2    1.67   1.48   -0.11  0.11       6.61       0.09
C3    0.37   2.24   -0.45  3.16       -5.24      1.17
O4    -0.49  2.41   0.54   -2.64      3.02       4.36
C5    -0.87  1.51   -0.36  -1.67      -4.87      -3.66
C6    -0.86  -0.02  0.08   -0.62      0.57       -2.59
C7    -0.69  -0.36  1.41   -1.23      2.35       -3.16
C8    -0.96  -1.66  1.73   2.54       -0.63      7.39
C9    -1.06  -2.63  0.89   -0.05      1.03       -5.79
F10   -1.02  -3.88  1.18   -0.19      -2.15      0.85
C11   -1.12  -2.31  -0.57  -1.04      -6.56      3.25
C12   -1.12  -1.10  -1.00  1.15       6.24       3.96
H13   1.91   0.19   -1.54  -3.40      -10.06     -2.27
H14   3.43   0.73   -0.85  -4.24      0.66       -2.43
H15   1.62   0.88   0.74   -0.37      -1.40      1.46
H16   2.37   2.52   0.27   -1.42      -3.10      -1.03
H17   0.48   2.93   -1.15  0.46       3.46       -3.06
H18   -1.60  1.71   -1.27  0.80       0.08       2.33
H19   -0.59  0.51   2.03   0.22       -0.29      0.85
H20   -0.65  -1.95  2.86   -1.26      0.43       -2.41
H21   -1.36  -3.23  -1.14  0.39       0.83       -0.18
H22   -1.30  -0.77  -1.94  -0.35      0.60       -2.63

CC/C(COC)=N\C:

Energy above the relaxed shape: 3.97 eV

atom  x (Å)  y (Å)  z (Å)  Fx (eV/Å)  Fy (eV/Å)  Fz (eV/Å)
C1    1.97   -0.84  -0.92  3.80       -0.12      -2.95
C2    0.77   0.12   -0.90  0.05       -0.26      0.55
C3    -0.10  -0.30  0.22   -6.18      -3.86      0.78
C4    0.06   0.22   1.63   6.08       -0.54      -0.39
O5    0.31   1.62   1.67   -1.75      -0.41      -0.79
C6    -0.97  2.27   1.29   6.32       4.49       -0.72
N7    -1.22  -1.18  0.12   4.81       3.89       -0.53
C8    -1.41  -1.73  -1.29  1.02       -4.47      9.76
H9    1.71   -1.90  -1.21  0.07       1.23       0.55
H10   2.86   -0.52  -1.74  -2.71      -0.56      1.40
H11   2.72   -0.85  -0.10  -1.39      0.04       0.43
H12   0.22   0.11   -1.86  0.40       -0.06      0.54
H13   1.00   1.14   -0.62  0.67       0.17       -0.42
H14   1.14   -0.30  2.08   -2.57      1.41       -1.30
H15   -0.61  -0.08  2.35   -2.09      -0.70      0.89
H16   -0.62  3.43   1.51   -1.22      -2.66      -1.26
H17   -1.27  2.08   0.29   -0.21      -0.11      -0.48
H18   -1.61  2.12   2.01   -3.67      -1.32      3.17
H19   -0.53  -1.98  -1.63  4.07       -1.99      -2.19
H20   -2.12  -2.44  -0.98  -0.32      -1.85      -0.80
H21   -1.86  -1.12  -1.77  -5.19      7.69       -6.23